Heats of reaction (computed, gas phase, 298.15 K, from a machine-learned potential, ±4 kJ/mol):

reaction: ΔH (kJ/mol), ΔG (kJ/mol)
O=CCc1ccc2cc(F)c([N+](=O)[O-])nc2n1 + O (water) -> O=CCc1ccc2cc(F)cnc2n1 + O[N+](=O)[O-] (nitric acid): 93.2, 87.6
C=O (formaldehyde) + CCc1ccc2cc(F)cnc2n1 -> O=CCc1ccc2cc(F)cnc2n1 + C (methane): -40.9, -35.9
OC(O)Cc1ccc2cc(F)cnc2n1 -> O=CCc1ccc2cc(F)cnc2n1 + O (water): 47.2, -4.0
O=CCc1ccc2c(Cl)c(F)cnc2n1 + Cl (hydrogen chloride) -> O=CCc1ccc2cc(F)cnc2n1 + ClCl (chlorine): 111.7, 109.1
CN=CCc1ccc2cc(F)cnc2n1 + O (water) -> O=CCc1ccc2cc(F)cnc2n1 + CN (methylamine): 23.5, 16.7
COC(O)Cc1ccc2cc(F)cnc2n1 -> O=CCc1ccc2cc(F)cnc2n1 + CO (methanol): 67.0, 9.3
ON=CCc1ccc2cc(F)cnc2n1 + O (water) -> O=CCc1ccc2cc(F)cnc2n1 + NO (hydroxylamine): 55.6, 47.8
O=C(O)Cc1ccc2cc(F)cnc2n1 + O (water) -> O=CCc1ccc2cc(F)cnc2n1 + OO (hydrogen peroxide): 374.4, 365.6